# Geometry (computed, isolated molecules, Å, at the energy minimum)

19
C10H7NO
C 0.501 -1.354 1.273
N 0.105 -1.387 -0.049
C -0.549 0.351 -1.717
C -0.716 1.709 -1.882
C -0.473 2.598 -0.814
C -0.134 -0.108 -0.466
C 0.817 -2.547 1.969
C 0.515 -0.050 1.708
H -1.034 2.094 -2.843
H 0.010 -2.214 -0.608
O -0.756 -0.591 -2.685
H -0.614 3.656 -0.982
C -0.064 2.150 0.424
H 0.784 0.267 2.700
H 0.120 2.844 1.231
C 0.112 0.767 0.609
C 1.085 -3.570 2.552
H -1.030 -0.151 -3.492
H 1.321 -4.463 3.074
SMILES: C#Cc1cc2cccc(O)c2[nH]1

19
C10H7NS
C 0.358 0.197 0.292
N -0.021 -0.948 0.929
C -0.308 1.504 -1.640
H 2.324 2.905 0.003
C -2.228 -3.701 1.134
C -0.492 0.380 -0.821
C 1.541 2.194 -0.220
H -2.204 -0.908 -1.521
H 3.180 -0.114 1.526
C -1.712 -2.689 0.726
H -2.690 -4.590 1.488
H -0.946 1.670 -2.496
H 0.852 3.271 -1.946
C -1.411 -0.713 -0.820
C 1.389 1.090 0.602
C -1.100 -1.498 0.263
H 0.372 -1.289 1.788
S 2.396 0.843 2.040
C 0.700 2.397 -1.328
SMILES: C#Cc1cc2cccc(S)c2[nH]1

28
C16H11N
H -0.477 2.762 -4.504
H -0.430 -2.997 3.736
C 1.161 -0.131 -1.148
C -1.637 2.571 -2.711
C -1.770 1.976 -1.459
C 0.354 0.794 -1.883
H -2.398 3.262 -3.043
H 2.074 -0.597 -1.475
C 0.528 -0.367 0.049
H 1.957 -3.551 4.093
H 3.672 -2.626 2.565
C -0.049 -1.766 2.026
C -0.541 2.283 -3.537
C 2.628 -2.389 2.415
C -2.869 2.235 -0.587
N -0.646 0.361 0.081
C -0.761 1.086 -1.072
C 0.326 -2.592 3.078
C 2.256 -1.557 1.369
H -1.245 0.466 0.880
H -1.099 -1.558 1.862
C -3.776 2.418 0.190
H 3.009 -1.136 0.717
H 1.292 1.195 -3.790
C 1.665 -2.908 3.276
C 0.453 1.404 -3.140
C 0.911 -1.236 1.159
H -4.586 2.597 0.853
SMILES: C#Cc1cccc2cc(-c3ccccc3)[nH]c12